Computed effects of one substituent (isolated molecules, 298.15 K, ±2 kJ/mol):

Bond dissociation enthalpy

substituent	molecule	product	bond dissociation enthalpy (kJ/mol)
2-oxopropyl	CC(=O)CCCC(F)(F)F	CC(=O)CC[CH]C(F)(F)F + [H]	425.3
isopropyl	CC(C)CCC(F)(F)F	CC(C)C[CH]C(F)(F)F + [H]	425.4
H	CCC(F)(F)F	C[CH]C(F)(F)F + [H]	426.1
aminomethyl	NCCCC(F)(F)F	NCC[CH]C(F)(F)F + [H]	426.5
carboxymethyl	O=C(O)CCCC(F)(F)F	O=C(O)CC[CH]C(F)(F)F + [H]	426.6
allyl	C=CCCCC(F)(F)F	C=CCC[CH]C(F)(F)F + [H]	426.7
methyl	CCCC(F)(F)F	CC[CH]C(F)(F)F + [H]	427.1
methoxymethyl	COCCCC(F)(F)F	COCC[CH]C(F)(F)F + [H]	428.0
propargyl	C#CCCCC(F)(F)F	C#CCC[CH]C(F)(F)F + [H]	428.1
phenyl	FC(F)(F)CCc1ccccc1	FC(F)(F)[CH]Cc1ccccc1 + [H]	428.9
4-pyridyl	FC(F)(F)CCc1ccncc1	FC(F)(F)[CH]Cc1ccncc1 + [H]	429.6
chloro	FC(F)(F)CCCl	FC(F)(F)[CH]CCl + [H]	429.9
dimethoxyphosphoryl	COP(=O)(CCC(F)(F)F)OC	COP(=O)(C[CH]C(F)(F)F)OC + [H]	430.5
peroxycarboxy	O=C(CCC(F)(F)F)OO	O=C(C[CH]C(F)(F)F)OO + [H]	430.9
nitroamino	O=[N+]([O-])NCCC(F)(F)F	O=[N+]([O-])NC[CH]C(F)(F)F + [H]	432.5
nitrosooxy	O=NOCCC(F)(F)F	O=NOC[CH]C(F)(F)F + [H]	433.0
methylsulfonyloxy	CS(=O)(=O)OCCC(F)(F)F	CS(=O)(=O)OC[CH]C(F)(F)F + [H]	433.6
nitrooxy	O=[N+]([O-])OCCC(F)(F)F	O=[N+]([O-])OC[CH]C(F)(F)F + [H]	433.8
sulfooxy	O=S(=O)(O)OCCC(F)(F)F	O=S(=O)(O)OC[CH]C(F)(F)F + [H]	435.8

Proton affinity

substituent	molecule	product	proton affinity (kJ/mol)
cyano	CC(=O)Oc1cccc(C(=O)CC#N)c1	CC(=O)Oc1cccc(C(=[OH+])CC#N)c1	826.6
nitro	CC(=O)Oc1cccc(C(=O)C[N+](=O)[O-])c1	CC(=O)Oc1cccc(C(=[OH+])C[N+](=O)[O-])c1	844.4
mercapto	CC(=O)Oc1cccc(C(=O)CS)c1	CC(=O)Oc1cccc(C(=[OH+])CS)c1	853.8
bromo	CC(=O)Oc1cccc(C(=O)CBr)c1	CC(=O)Oc1cccc(C(=[OH+])CBr)c1	858.0
fluoro	CC(=O)Oc1cccc(C(=O)CF)c1	CC(=O)Oc1cccc(C(=[OH+])CF)c1	858.3
chloro	CC(=O)Oc1cccc(C(=O)CCl)c1	CC(=O)Oc1cccc(C(=[OH+])CCl)c1	858.9
methylsulfonyl	CC(=O)Oc1cccc(C(=O)CS(C)(=O)=O)c1	CC(=O)Oc1cccc(C(=[OH+])CS(C)(=O)=O)c1	861.2
H	CC(=O)Oc1cccc(C(C)=O)c1	CC(=O)Oc1cccc(C(C)=[OH+])c1	861.4
hydroxymethyl	CC(=O)Oc1cccc(C(=O)CCO)c1	CC(=O)Oc1cccc(C(=[OH+])CCO)c1	863.5
methyl	CCC(=O)c1cccc(OC(C)=O)c1	CCC(=[OH+])c1cccc(OC(C)=O)c1	865.4
hydroxy	CC(=O)Oc1cccc(C(=O)CO)c1	CC(=O)Oc1cccc(C(=[OH+])CO)c1	868.6
ethyl	CCCC(=O)c1cccc(OC(C)=O)c1	CCCC(=[OH+])c1cccc(OC(C)=O)c1	872.0
cyclopropyl	CC(=O)Oc1cccc(C(=O)CC2CC2)c1	CC(=O)Oc1cccc(C(=[OH+])CC2CC2)c1	876.3
isopropyl	CC(=O)Oc1cccc(C(=O)CC(C)C)c1	CC(=O)Oc1cccc(C(=[OH+])CC(C)C)c1	880.7
acetoxy	CC(=O)OCC(=O)c1cccc(OC(C)=O)c1	CC(=O)OCC(=[OH+])c1cccc(OC(C)=O)c1	881.1
vinyl	C=CCC(=O)c1cccc(OC(C)=O)c1	C=CCC(=[OH+])c1cccc(OC(C)=O)c1	881.7
tert-butyl	CC(=O)Oc1cccc(C(=O)CC(C)(C)C)c1	CC(=O)Oc1cccc(C(=[OH+])CC(C)(C)C)c1	882.2
carboxy	CC(=O)Oc1cccc(C(=O)CC(=O)O)c1	CC(=O)Oc1cccc(C(=[OH+])CC(=O)O)c1	893.5
methoxycarbonyl	COC(=O)CC(=O)c1cccc(OC(C)=O)c1	COC(=O)CC(=[OH+])c1cccc(OC(C)=O)c1	908.9
amino	CC(=O)Oc1cccc(C(=O)CN)c1	CC(=O)Oc1cccc(C(=[OH+])CN)c1	911.9